Geometry and vibrations, calculated (isolated molecules, Å, at the energy minimum)

**CS(=O)(=O)OC/C=C/CCO, C6H12O4S**

23
C6H12O4S
H -0.3260 -3.9556 -0.3964
O -1.4559 0.3978 1.0417
O -1.4128 -2.2743 -0.2257
H 0.2925 -2.8313 0.8140
O -0.1872 2.1080 -0.2003
H -1.3472 -1.4013 0.1786
C -1.3461 2.8308 1.9122
S -0.5151 1.4612 1.2010
H 0.3240 -2.3657 -2.1991
C -0.1522 -2.9019 -0.1839
C 0.6263 0.1538 -1.4150
H -2.1783 3.0988 1.2692
H 1.9074 -0.7953 -0.0741
C 1.1906 -0.9296 -0.8799
H -0.1270 0.0547 -2.1877
C 0.9412 1.5267 -0.9347
H 1.0845 2.2359 -1.7443
C 0.8140 -2.3312 -1.2260
H -0.6432 3.6502 2.0171
H -1.7052 2.4983 2.8824
H 1.7029 -2.9644 -1.2663
O 0.7046 1.2028 1.8947
H 1.8079 1.5314 -0.2774

Harmonic vibrations (cm^-1): 40, 46, 89, 114, 126, 171, 208, 224, 251, 306, 328, 360, 428, 453, 475, 511, 524, 535, 589, 740, 814, 844, 858, 926, 961, 964, 990, 1000, 1007, 1020, 1093, 1116, 1151, 1204, 1219, 1242, 1280, 1330, 1338, 1367, 1368, 1382, 1401, 1406, 1434, 1464, 1467, 1483, 1504, 1512, 1721, 3010, 3042, 3075, 3088, 3094, 3100, 3136, 3150, 3170, 3180, 3192, 3760
Zero-point energy: 117.8 kcal/mol
Entropy at 298.15 K (vibrations below 60 cm^-1 counted as 60): 458.7 J/(mol K)
Rotational constants (GHz): 1.656, 0.636, 0.535

**O=C(N[C@H]1CCNC1)N[C@]1(/C=N\O)CC[C@]23CCCS[C@H]2[C@H]3C1, C16H26N4O2S**

49
C16H26N4O2S
N 0.5047 0.2214 -0.7630
C -0.7858 0.8006 1.7589
H 1.8202 -4.8015 -0.7817
C 0.1124 2.8960 0.9976
O 0.0552 1.4760 -3.2208
C 0.5010 -1.0725 -1.2567
C 2.0602 -3.7460 -0.5892
H 0.1315 1.5777 -4.1716
H 2.5209 -1.1084 -1.1095
H -4.2792 0.9968 3.8789
H 1.1186 2.5149 1.1780
H 3.7917 -4.1124 0.4838
C 4.1473 -3.8777 -1.5397
O -0.5094 -1.7444 -1.3718
C -0.7630 0.9424 -0.6177
H -2.6417 0.5229 -1.7691
H -1.6034 -0.7636 0.4361
C -3.3851 1.1164 3.2701
C -0.8776 2.2864 1.9637
C -1.6104 0.8377 -1.8746
H 1.0597 -3.2584 -2.4657
C -3.5245 2.2949 2.3064
H -4.2042 3.0288 2.7403
H 5.1739 -3.5177 -1.5408
N -1.2923 1.0799 -3.0849
H 0.1584 3.9884 1.0208
H 4.1613 -4.9608 -1.7169
H -2.0803 3.8079 2.7409
H 0.2380 1.2310 3.6270
N 1.7509 -1.5236 -1.6116
H 3.1407 -3.8112 -3.4780
S -2.0068 1.3216 4.4085
C -1.5722 0.3148 0.5748
H -3.2178 0.1819 2.7356
H -1.3239 3.0141 -0.6095
H 3.6902 -2.2406 -2.9152
H -2.3527 3.5637 1.0385
H 1.2359 0.7890 -1.1613
N 3.4744 -3.5384 -0.2852
C -0.4116 2.4541 -0.3998
H 0.2485 0.5419 1.5488
C -2.2136 3.0335 1.9808
H 0.2899 2.7397 -1.1836
C 1.9178 -2.9426 -1.8819
H -2.5890 0.7003 0.5463
H -4.0044 1.9389 1.3926
C 3.2652 -3.1896 -2.5945
H 1.4120 -3.3742 0.2012
C -0.7318 1.3700 3.1648

Harmonic vibrations (cm^-1): 19, 28, 49, 61, 66, 80, 92, 97, 120, 149, 154, 173, 204, 220, 249, 255, 280, 290, 310, 330, 346, 373, 388, 398, 424, 435, 464, 471, 492, 531, 537, 563, 572, 588, 615, 626, 686, 704, 718, 725, 735, 762, 771, 796, 811, 828, 847, 882, 883, 889, 890, 906, 919, 929, 931, 949, 955, 959, 981, 994, 999, 1014, 1028, 1040, 1059, 1080, 1094, 1107, 1110, 1125, 1133, 1141, 1150, 1165, 1194, 1200, 1216, 1223, 1231, 1239, 1252, 1265, 1277, 1280, 1286, 1302, 1304, 1309, 1314, 1319, 1326, 1341, 1350, 1362, 1373, 1376, 1379, 1390, 1395, 1413, 1438, 1473, 1475, 1482, 1494, 1495, 1500, 1501, 1510, 1512, 1518, 1531, 1546, 1702, 1755, 2961, 2973, 3023, 3026, 3035, 3056, 3060, 3075, 3076, 3079, 3084, 3087, 3094, 3099, 3104, 3113, 3119, 3126, 3141, 3143, 3146, 3171, 3546, 3589, 3595, 3845
Zero-point energy: 265.8 kcal/mol
Entropy at 298.15 K (vibrations below 60 cm^-1 counted as 60): 641.8 J/(mol K)
Rotational constants (GHz): 0.397, 0.131, 0.111